Calculated conformers (gas phase, atoms numbered as in the SMILES, hydrogens last, ±0.1 kcal/mol)

**O=N[C@H](CBr)[C@@H]1CO1**

conformer: shape | ΔE (kcal/mol)
1: O1-N2-C3-C4 -131°; N2-C3-C4-Br5 67°; N2-C3-C6-C7 -97° | 0.00
2: O1-N2-C3-C4 133°; N2-C3-C4-Br5 -66°; N2-C3-C6-C7 -94° | 0.01
3: O1-N2-C3-C4 -16°; N2-C3-C4-Br5 -67°; N2-C3-C6-C7 -86° | 0.52
4: O1-N2-C3-C4 -101°; N2-C3-C4-Br5 178°; N2-C3-C6-C7 26° | 1.25
5: O1-N2-C3-C4 -121°; N2-C3-C4-Br5 70°; N2-C3-C6-C7 26° | 1.29

**O=N[C@H](CBr)c1ccc(C(F)(F)F)cc1**

1: O1-N2-C3-C4 -128°; N2-C3-C4-Br5 67°; N2-C3-C6-C7 56°; C8-C9-C10-F11 155° | 0.00
2: O1-N2-C3-C4 13°; N2-C3-C4-Br5 172°; N2-C3-C6-C7 -119°; C8-C9-C10-F11 -31° | 0.33
3: O1-N2-C3-C4 20°; N2-C3-C4-Br5 69°; N2-C3-C6-C7 -119°; C8-C9-C10-F11 -152° | 0.50
4: O1-N2-C3-C4 -76°; N2-C3-C4-Br5 -61°; N2-C3-C6-C7 -146°; C8-C9-C10-F11 -90° | 1.75
5: O1-N2-C3-C4 -18°; N2-C3-C4-Br5 -67°; N2-C3-C6-C7 -37°; C8-C9-C10-F11 153° | 2.47

**O=N[C@H](CC(=O)O)[C@H]1CO1**

1: O1-N2-C3-C4 -7°; N2-C3-C4-C5 75°; C3-C4-C5-O6 18°; C4-C5-O7-H14 -178°; N2-C3-C8-C9 101° | 0.00
2: O1-N2-C3-C4 -3°; N2-C3-C4-C5 166°; C3-C4-C5-O6 -10°; C4-C5-O7-H14 179°; N2-C3-C8-C9 -13° | 0.37
3: O1-N2-C3-C4 -115°; N2-C3-C4-C5 171°; C3-C4-C5-O6 -15°; C4-C5-O7-H14 178°; N2-C3-C8-C9 -146° | 0.87
4: O1-N2-C3-C4 -2°; N2-C3-C4-C5 166°; C3-C4-C5-O6 -28°; C4-C5-O7-H14 179°; N2-C3-C8-C9 75° | 0.94
5: O1-N2-C3-C4 -2°; N2-C3-C4-C5 175°; C3-C4-C5-O6 111°; C4-C5-O7-H14 -180°; N2-C3-C8-C9 -147° | 1.78

**O=NC(CC(=O)O)CC(=O)O**

1: O1-N2-C3-C4 -84°; N2-C3-C4-C5 175°; C3-C4-C5-O6 -3°; C4-C5-O7-H15 179°; N2-C3-C8-C9 -64° | 0.00
2: O1-N2-C3-C4 -128°; N2-C3-C4-C5 -172°; C3-C4-C5-O6 -88°; C4-C5-O7-H15 -174°; N2-C3-C8-C9 155° | 0.27
3: O1-N2-C3-C4 -137°; N2-C3-C4-C5 -68°; C3-C4-C5-O6 -25°; C4-C5-O7-H15 178°; N2-C3-C8-C9 169° | 0.33
4: O1-N2-C3-C4 -135°; N2-C3-C4-C5 -61°; C3-C4-C5-O6 -54°; C4-C5-O7-H15 179°; N2-C3-C8-C9 -178° | 0.84
5: O1-N2-C3-C4 104°; N2-C3-C4-C5 175°; C3-C4-C5-O6 89°; C4-C5-O7-H15 3°; N2-C3-C8-C9 -60°; hydrogen bond O7-H···O10 1.82 Å | 1.71

**O=N[C@H](CC(=O)O)CC1CCC1**

1: O1-N2-C3-C4 -132°; N2-C3-C4-C5 170°; C3-C4-C5-O6 -8°; C4-C5-O7-H16 179°; N2-C3-C8-C9 -73° | 0.00
2: O1-N2-C3-C4 1°; N2-C3-C4-C5 165°; C3-C4-C5-O6 -13°; C4-C5-O7-H16 178°; N2-C3-C8-C9 -67° | 0.03
3: O1-N2-C3-C4 -143°; N2-C3-C4-C5 69°; C3-C4-C5-O6 5°; C4-C5-O7-H16 -180°; N2-C3-C8-C9 -69° | 0.08
4: O1-N2-C3-C4 3°; N2-C3-C4-C5 171°; C3-C4-C5-O6 -17°; C4-C5-O7-H16 178°; N2-C3-C8-C9 73° | 0.11
5: O1-N2-C3-C4 -152°; N2-C3-C4-C5 154°; C3-C4-C5-O6 -29°; C4-C5-O7-H16 176°; N2-C3-C8-C9 -179° | 0.73

**O=N[C@H](CC(=O)O)Cc1cccs1**

1: O1-N2-C3-C4 2°; N2-C3-C4-C5 172°; C3-C4-C5-O6 -9°; C4-C5-O7-H17 179°; N2-C3-C8-C9 75° | 0.00
2: O1-N2-C3-C4 -5°; N2-C3-C4-C5 69°; C3-C4-C5-O6 24°; C4-C5-O7-H17 -178°; N2-C3-C8-C9 72° | 0.10
3: O1-N2-C3-C4 -151°; N2-C3-C4-C5 67°; C3-C4-C5-O6 7°; C4-C5-O7-H17 -179°; N2-C3-C8-C9 176° | 0.74
4: O1-N2-C3-C4 -151°; N2-C3-C4-C5 60°; C3-C4-C5-O6 -152°; C4-C5-O7-H17 179°; N2-C3-C8-C9 176° | 1.94
5: O1-N2-C3-C4 122°; N2-C3-C4-C5 -67°; C3-C4-C5-O6 -72°; C4-C5-O7-H17 -179°; N2-C3-C8-C9 -175° | 2.03